**Conformers of CO[C@@H]1CCS[C@H]1/C=C/F, computed (gas phase, atoms numbered as in the SMILES, hydrogens last, machine-learned potential, ±0.4 kJ/mol)**

conformer: shape | relative energy (kJ/mol)
1: C1-O2-C3-C4 -164°; S6-C7-C8-C9 -116° | 0.00
2: C1-O2-C3-C4 -165°; S6-C7-C8-C9 8° | 0.70
3: C1-O2-C3-C4 -77°; S6-C7-C8-C9 -116° | 1.59
4: C1-O2-C3-C4 -157°; S6-C7-C8-C9 -114° | 2.20
5: C1-O2-C3-C4 -77°; S6-C7-C8-C9 8° | 2.51